Isomers (calculated, isolated molecules, 298.15 K)

C3H7BFNO (±1.4 kJ/mol)

isomer	relative enthalpy (kJ/mol)
NC(=O)BCCF	186.1
NC(=O)CBCF	167.3
CC(=O)NCBF	0.0

C12H12N8O2 (±4 kJ/mol)

isomer	relative enthalpy (kJ/mol)
Cc1cnnc(CNc2nncc(O)c2Cc2nnon2)c1	49.2
O=C(NC[C@@H]1CCCc2ncnnc21)n1nnc(C#CO)n1	0.0